Calculated enthalpies of homolysis of C=Cc1cccc(C(=O)CS(C)(=O)=O)c1 (isolated molecules, 298.15 K, from a machine-learned potential, ±0.6 kcal/mol)

bond,radicals formed,enthalpy of homolysis (kcal/mol)
C-C,[CH]=C (vinyl radical) + CS(=O)(=O)CC(=O)c1c[c]ccc1,116.6
C-H,C=Cc1c[c]cc(C(=O)CS(C)(=O)=O)c1 + [H] (hydrogen atom),113.0
C-H,C=Cc1cc[c]c(C(=O)CS(C)(=O)=O)c1 + [H] (hydrogen atom),112.9
C-H,C=Cc1[c]ccc(C(=O)CS(C)(=O)=O)c1 + [H] (hydrogen atom),112.7
C-H,[CH]=Cc1cccc(C(=O)CS(C)(=O)=O)c1 + [H] (hydrogen atom),112.1
C-H,C=Cc1[c]c(C(=O)CS(C)(=O)=O)ccc1 + [H] (hydrogen atom),111.9
C-H,[CH2]S(=O)(=O)CC(=O)c1cccc(C=C)c1 + [H] (hydrogen atom),104.6
C-H,C=[C]c1cccc(C(=O)CS(C)(=O)=O)c1 + [H] (hydrogen atom),104.0
C-C,C=Cc1c[c]ccc1 + CS(=O)(=O)C[C]=O,101.3
C-H,C=Cc1cccc(C(=O)[CH]S(C)(=O)=O)c1 + [H] (hydrogen atom),99.0
C-C,C=Cc1cccc([C]=O)c1 + [CH2]S(C)(=O)=O,86.1
C-S,C=Cc1cccc(C(=O)C[S](=O)=O)c1 + [CH3] (methyl radical),74.3
C-S,[CH2]C(=O)c1cccc(C=C)c1 + C[S](=O)=O,65.4